## Computed conformers (gas phase, atoms numbered as in the SMILES, hydrogens last, ±0.004 eV)

### C(=N\c1ccccc1)/[C@@H]1CCCCSCC1

conformer: shape | ΔE (eV)
- 1: C1-N2-C3-C4 -46°; N2-C1-C9-C10 122° | 0.000
- 2: C1-N2-C3-C4 134°; N2-C1-C9-C10 119° | 0.023
- 3: C1-N2-C3-C4 48°; N2-C1-C9-C10 129° | 0.024
- 4: C1-N2-C3-C4 133°; N2-C1-C9-C10 -2° | 0.027
- 5: C1-N2-C3-C4 -47°; N2-C1-C9-C10 -122° | 0.045

### CC(=O)ONC(=O)Nc1ccc(N)cc1

- 1: C1-C2-O4-N5 179°; C2-O4-N5-C6 111°; O4-N5-C6-O7 -160°; N5-C6-N8-C9 176°; C6-N8-C9-C10 -3°; hydrogen bond N5-H···O3 2.05 Å | 0.000
- 2: C1-C2-O4-N5 178°; C2-O4-N5-C6 -107°; O4-N5-C6-O7 159°; N5-C6-N8-C9 -174°; C6-N8-C9-C10 -2° | 0.000
- 3: C1-C2-O4-N5 -171°; C2-O4-N5-C6 81°; O4-N5-C6-O7 0°; N5-C6-N8-C9 176°; C6-N8-C9-C10 4° | 0.056
- 4: C1-C2-O4-N5 171°; C2-O4-N5-C6 96°; O4-N5-C6-O7 126°; N5-C6-N8-C9 180°; C6-N8-C9-C10 -7°; hydrogen bond N8-H···O3 1.98 Å | 0.059
- 5: C1-C2-O4-N5 3°; C2-O4-N5-C6 120°; O4-N5-C6-O7 161°; N5-C6-N8-C9 -176°; C6-N8-C9-C10 9° | 0.104

### COP(=O)(C/C=C/CN)OC

- 1: C1-O2-P3-O4 -51°; O2-P3-C5-C6 180°; P3-C5-C6-C7 100°; C6-C7-C8-N9 113°; C7-C8-N9-H21 -71° | 0.000
- 2: C1-O2-P3-O4 50°; O2-P3-C5-C6 175°; P3-C5-C6-C7 -113°; C6-C7-C8-N9 118°; C7-C8-N9-H21 62° | 0.017
- 3: C1-O2-P3-O4 -25°; O2-P3-C5-C6 -71°; P3-C5-C6-C7 114°; C6-C7-C8-N9 118°; C7-C8-N9-H21 62° | 0.022
- 4: C1-O2-P3-O4 48°; O2-P3-C5-C6 55°; P3-C5-C6-C7 115°; C6-C7-C8-N9 120°; C7-C8-N9-H21 177° | 0.033
- 5: C1-O2-P3-O4 36°; O2-P3-C5-C6 -53°; P3-C5-C6-C7 115°; C6-C7-C8-N9 -124°; C7-C8-N9-H21 66° | 0.041

### N#Cc1cc(C(N)=O)n[nH]1

- 1: C4-C5-C6-N7 -180°; C5-C6-N7-H12 0° | 0.000
- 2: C4-C5-C6-N7 -21°; C5-C6-N7-H12 -23° | 0.258

### N#C[C@@H](C=O)/C=C/CN

- 1: C2-C3-C4-O5 -138°; C2-C3-C6-C7 -7°; C6-C7-C8-N9 -5°; C7-C8-N9-H16 169° | 0.000
- 2: C2-C3-C4-O5 146°; C2-C3-C6-C7 3°; C6-C7-C8-N9 0°; C7-C8-N9-H16 -60° | 0.037
- 3: C2-C3-C4-O5 142°; C2-C3-C6-C7 3°; C6-C7-C8-N9 117°; C7-C8-N9-H16 -54° | 0.045
- 4: C2-C3-C4-O5 145°; C2-C3-C6-C7 3°; C6-C7-C8-N9 123°; C7-C8-N9-H16 -68° | 0.050
- 5: C2-C3-C4-O5 134°; C2-C3-C6-C7 117°; C6-C7-C8-N9 -124°; C7-C8-N9-H16 -173° | 0.066

### C=C(C)/C=C/[C@@H](O)C#CC

- 1: C1-C2-C4-C5 180°; C4-C5-C6-O7 4°; C5-C6-O7-H19 75° | 0.000
- 2: C1-C2-C4-C5 -178°; C4-C5-C6-O7 122°; C5-C6-O7-H19 160° | 0.006
- 3: C1-C2-C4-C5 179°; C4-C5-C6-O7 -11°; C5-C6-O7-H19 -60° | 0.067
- 4: C1-C2-C4-C5 38°; C4-C5-C6-O7 -125°; C5-C6-O7-H19 65° | 0.103
- 5: C1-C2-C4-C5 39°; C4-C5-C6-O7 6°; C5-C6-O7-H19 75° | 0.123